Calculated bonds broken and formed (isolated molecules, 298.15 K, bond dissociation enthalpies in kJ/mol, ±1.8 kJ/mol)

C#CC=CC=O + methane, C → C#CC=CC(C)=O + hydrogen, [H][H]; broken C-H in C#CC=CC=O 379.0, C-H in methane, C 438.0; formed C-C in C#CC=CC(C)=O 353.7, H-H in hydrogen, [H][H] 435.4; ΔH 817.0 - 789.1 = 27.9 kJ/mol